Calculated positions (Å), relaxed molecules. Atoms in no particular order

{"atoms": ["H", "H", "H", "H", "O", "S", "C", "C", "H", "C", "H", "C", "H", "H", "C", "H", "C", "H", "H", "C", "C", "C", "H", "H", "C", "C", "H", "O", "O", "C"],
 "positions": [[-3.35, 1.69, -1.25], [0.68, 1.18, 3.94], [1.39, -0.83, 4.85], [3.66, -0.85, 1.62], [1.52, -1.99, 3.22], [3.37, -0.1, 3.89], [-2.81, 0.09, -4.8], [3.75, 0.1, 2.15], [-2.84, -1.0, -4.71], [-1.65, 0.85, -0.23], [-1.9, 1.32, 0.71], [-0.53, 0.01, -0.33], [-1.84, 0.4, -5.2], [0.59, -1.25, -1.63], [-0.27, -0.6, -1.56], [4.78, 0.44, 2.1], [0.29, 0.58, 2.0], [-0.24, 1.51, 1.87], [-0.84, -0.88, -3.59], [1.65, -0.74, 3.79], [-2.48, 1.06, -1.32], [-2.2, 0.44, -2.54], [1.52, -1.88, 2.25], [3.11, 0.85, 1.68], [0.37, -0.29, 0.81], [0.83, 0.38, 3.22], [-3.59, 0.43, -5.46], [1.16, -1.23, 0.72], [-3.06, 0.71, -3.55], [-1.08, -0.39, -2.66]]}

Bonds of each atom but hydrogen, with their lengths:
O5: C20 1.38, H23 0.98
S6: C8 1.79, C20 1.84
C7: H9 1.09, H13 1.09, H27 1.08, O29 1.42
C8: H4 1.09, S6 1.79, H16 1.09, H24 1.09
C10: H11 1.08, C12 1.40, C21 1.39
C12: C10 1.40, C15 1.40, C25 1.48
C15: C12 1.40, H14 1.08, C30 1.38
C17: H18 1.08, C25 1.48, C26 1.35
C20: H3 1.10, O5 1.38, S6 1.84, C26 1.50
C21: H1 1.08, C10 1.39, C22 1.40
C22: C21 1.40, O29 1.35, C30 1.40
C25: C12 1.48, C17 1.48, O28 1.23
C26: H2 1.09, C17 1.35, C20 1.50
O28: C25 1.23
O29: C7 1.42, C22 1.35
C30: C15 1.38, H19 1.08, C22 1.40

Double bonds: C17=C26, C25=O28
Aromatic bonds: C10:C12, C10:C21, C12:C15, C15:C30, C21:C22, C22:C30

C20 [C@@H]: H3, O5, S6 clockwise seen from C26
C17=C26 Z: C25 and C20 on the same side

SMILES: COc1ccc(C(=O)/C=C\[C@@H](O)SC)cc1

Atoms in the order of the SMILES: C7, O29, C22, C30, C15, C12, C25, O28, C17, C26, C20, O5, S6, C8, C10, C21

{"atoms": ["H", "C", "H", "C", "H", "O", "C", "C", "F", "H", "H", "H", "C", "C", "H", "H", "H", "C", "F", "C", "H", "F", "C", "C", "O", "H", "H", "C", "C", "H", "C"],
 "positions": [[2.48, 1.69, -0.99], [-2.41, -1.26, 2.28], [0.22, -1.91, 4.33], [0.32, -0.76, 2.52], [1.13, 2.47, -4.12], [2.39, 1.96, -1.91], [1.24, 1.4, -3.91], [-2.4, -2.55, 4.42], [-1.61, -3.47, 4.97], [1.38, -0.57, 2.59], [-0.61, 2.37, -2.35], [1.43, 0.16, -2.17], [2.48, 0.85, -4.6], [-0.33, -1.51, 3.48], [-2.31, -0.12, 0.47], [-3.46, -1.47, 2.18], [2.59, -0.22, -4.41], [-0.39, -0.24, 1.44], [-2.82, -1.75, 5.42], [0.36, 0.54, 0.4], [2.42, 1.0, -5.68], [-3.48, -3.17, 3.95], [-0.41, 1.39, -0.53], [-1.69, -1.76, 3.36], [1.58, 0.47, 0.36], [0.34, 0.91, -4.28], [-1.36, 1.78, -0.17], [1.29, 1.22, -2.4], [0.01, 1.7, -1.76], [3.37, 1.35, -4.23], [-1.75, -0.5, 1.32]]}

Bonds of each atom but hydrogen, with their lengths:
C2: H16 1.08, C24 1.39, C31 1.39
C4: H10 1.08, C14 1.38, C18 1.39
O6: H1 0.96, C28 1.41
C7: H5 1.10, C13 1.52, H26 1.09, C28 1.52
C8: F9 1.33, F19 1.35, F22 1.33, C24 1.50
F9: C8 1.33
C13: C7 1.52, H17 1.09, H21 1.09, H30 1.09
C14: H3 1.09, C4 1.38, C24 1.39
C18: C4 1.39, C20 1.50, C31 1.39
F19: C8 1.35
C20: C18 1.50, C23 1.48, O25 1.22
F22: C8 1.33
C23: C20 1.48, H27 1.09, C29 1.34
C24: C2 1.39, C8 1.50, C14 1.39
O25: C20 1.22
C28: O6 1.41, C7 1.52, H12 1.09, C29 1.51
C29: H11 1.09, C23 1.34, C28 1.51
C31: C2 1.39, H15 1.09, C18 1.39

Double bonds: C20=O25, C23=C29
Aromatic bonds: C2:C24, C2:C31, C4:C14, C4:C18, C14:C24, C18:C31

C28 [C@@H]: H12, O6, C29 clockwise seen from C7
C29=C23 Z: C28 and C20 on the same side

SMILES: CC[C@@H](O)/C=C\C(=O)c1ccc(C(F)(F)F)cc1

Atoms in the order of the SMILES: C13, C7, C28, O6, C29, C23, C20, O25, C18, C31, C2, C24, C8, F9, F19, F22, C14, C4

{"atoms": ["N", "H", "H", "O", "C", "H", "O", "H", "H", "C", "O", "H", "C", "H", "C", "C"],
 "positions": [[2.15, -1.66, 0.33], [0.3, -2.54, 0.09], [-1.09, 1.65, -1.49], [2.84, -1.63, 1.33], [-1.26, 1.6, -0.42], [-2.47, 3.34, -0.38], [0.29, -0.46, -1.64], [-2.21, 2.5, 1.24], [1.08, -0.98, -1.82], [-0.64, 0.51, 0.3], [2.58, -1.76, -0.82], [0.46, -1.5, 1.54], [0.66, -1.59, 0.48], [-0.79, 0.44, 1.37], [0.1, -0.44, -0.29], [-2.02, 2.53, 0.18]]}

Bonds of each atom but hydrogen, with their lengths:
N1: O4 1.22, O11 1.23, C13 1.50
O4: N1 1.22
C5: H3 1.08, C10 1.45, C16 1.34
O7: H9 0.96, C15 1.36
C10: C5 1.45, H14 1.08, C15 1.34
O11: N1 1.23
C13: N1 1.50, H2 1.09, H12 1.08, C15 1.49
C15: O7 1.36, C10 1.34, C13 1.49
C16: C5 1.34, H6 1.08, H8 1.08

Double bonds: N1=O4, C5=C16, C10=C15

C10=C15 Z: C5 and O7 on the same side

SMILES: C=C/C=C(\O)C[N+](=O)[O-]

Atoms in the order of the SMILES: C16, C5, C10, C15, O7, C13, N1, O4, O11

{"atoms": ["H", "N", "H", "H", "C", "C", "N", "H", "C", "C", "H", "H", "H", "C", "C", "H", "C", "O", "C"],
 "positions": [[-1.41, 1.09, 1.02], [-2.19, -4.05, -0.19], [0.32, 4.22, 1.14], [0.61, -3.54, -1.39], [-0.65, 0.54, 0.48], [-0.1, 3.22, 1.04], [-1.21, -3.56, -0.51], [-0.28, 2.8, 2.03], [-0.87, -0.8, 0.17], [0.54, 1.16, 0.09], [2.42, 0.9, -0.9], [2.03, -1.47, -1.43], [-1.04, 3.28, 0.5], [1.28, -0.91, -0.9], [1.5, 0.42, -0.6], [-1.8, -1.26, 0.49], [0.08, -1.55, -0.52], [0.86, 2.46, 0.33], [-0.11, -2.95, -0.85]]}

Bonds of each atom but hydrogen, with their lengths:
N2: N7 1.14
C5: H1 1.08, C9 1.39, C10 1.40
C6: H3 1.09, H8 1.09, H13 1.09, O18 1.42
N7: N2 1.14, C19 1.30
C9: C5 1.39, H16 1.09, C17 1.39
C10: C5 1.40, C15 1.39, O18 1.36
C14: H12 1.08, C15 1.38, C17 1.41
C15: C10 1.39, H11 1.08, C14 1.38
C17: C9 1.39, C14 1.41, C19 1.45
O18: C6 1.42, C10 1.36
C19: H4 1.08, N7 1.30, C17 1.45

Double bonds: N2=N7, N7=C19
Aromatic bonds: C5:C9, C5:C10, C9:C17, C10:C15, C14:C15, C14:C17

SMILES: COc1ccc(C=[N+]=[N-])cc1

Atoms in the order of the SMILES: C6, O18, C10, C15, C14, C17, C19, N7, N2, C9, C5